# Calculated bond strengths (gas phase, 298.15 K, ±2 kJ/mol)

## NC1CCNC(=O)C1

| bond | radicals formed | bond dissociation enthalpy (kJ/mol) |
| --- | --- | --- |
| C-N | amino radical ([NH2]) + O=C1C[CH]CCN1 | 362 |
| C-H | NC1C[CH]NC(=O)C1 + hydrogen atom ([H]) | 381 |
| C-H | N[C]1CCNC(=O)C1 + hydrogen atom ([H]) | 382 |
| C-H | NC1[CH]C(=O)NCC1 + hydrogen atom ([H]) | 397 |
| C-H | NC1[CH]CNC(=O)C1 + hydrogen atom ([H]) | 420 |
| N-H | [NH]C1CCNC(=O)C1 + hydrogen atom ([H]) | 422 |
| N-H | NC1CC[N]C(=O)C1 + hydrogen atom ([H]) | 449 |

## C=CC(OC(C)=O)OC(=O)C[SiH3]

| bond | radicals formed | bond dissociation enthalpy (kJ/mol) |
| --- | --- | --- |
| C-O | C=C[CH]OC(=O)C[SiH3] + CC([O])=O | 318 |
| C-O | C=C[CH]OC(C)=O + [O]C(=O)C[SiH3] | 318 |
| C-Si | [CH2]C(=O)OC(C=C)OC(C)=O + [SiH3] | 354 |
| C-H | C=C[C](OC(C)=O)OC(=O)C[SiH3] + hydrogen atom ([H]) | 374 |
| C-C | C=CC(O[C]=O)OC(C)=O + [CH2][SiH3] | 390 |
| Si-H | C=CC(OC(C)=O)OC(=O)C[SiH2] + hydrogen atom ([H]) | 390 |
| C-C | C=CC(O[C]=O)OC(=O)C[SiH3] + methyl radical ([CH3]) | 398 |
| C-H | C=CC(OC(C)=O)OC(=O)[CH][SiH3] + hydrogen atom ([H]) | 406 |
| C-O | C=CC([O])OC(C)=O + O=[C]C[SiH3] | 411 |
| C-O | C=CC([O])OC(=O)C[SiH3] + acetyl radical (C[C]=O) | 411 |
| C-H | [CH2]C(=O)OC(C=C)OC(=O)C[SiH3] + hydrogen atom ([H]) | 415 |
| C-C | vinyl radical ([CH]=C) + CC(=O)O[CH]OC(=O)C[SiH3] | 437 |
| C-H | C=[C]C(OC(C)=O)OC(=O)C[SiH3] + hydrogen atom ([H]) | 467 |
| C-H | [CH]=CC(OC(C)=O)OC(=O)C[SiH3] + hydrogen atom ([H]) | 470 |

## C=C(O)COC

| bond | radicals formed | bond dissociation enthalpy (kJ/mol) |
| --- | --- | --- |
| C-O | [CH2]C(=C)O + methoxy radical (C[O]) | 308 |
| C-O | C=C(O)C[O] + methyl radical ([CH3]) | 350 |
| C-H | C=C(O)[CH]OC + hydrogen atom ([H]) | 352 |
| O-H | C=C([O])COC + hydrogen atom ([H]) | 358 |
| C-H | [CH2]OCC(=C)O + hydrogen atom ([H]) | 407 |
| C-C | C=[C]O + [CH2]OC | 413 |
| C-O | C=[C]COC + hydroxyl radical ([OH]) | 467 |
| C-H | [CH]=C(O)COC + hydrogen atom ([H]) | 482 |

## CC(=O)CCC(=N)Oc1ccccc1

| bond | radicals formed | bond dissociation enthalpy (kJ/mol) |
| --- | --- | --- |
| C-O | CC(=O)CC[C]=N + phenoxy radical ([O]c1ccccc1) | 312 |
| C-C | [CH2]C(C)=O + [CH2]C(=N)Oc1ccccc1 | 333 |
| C-C | acetyl radical (C[C]=O) + [CH2]CC(=N)Oc1ccccc1 | 356 |
| C-C | methyl radical ([CH3]) + N=C(CC[C]=O)Oc1ccccc1 | 358 |
| C-O | CC(=O)CCC(=N)[O] + phenyl radical ([c]1ccccc1) | 378 |
| C-H | CC(=O)C[CH]C(=N)Oc1ccccc1 + hydrogen atom ([H]) | 390 |
| C-H | CC(=O)[CH]CC(=N)Oc1ccccc1 + hydrogen atom ([H]) | 392 |
| C-C | [CH2]CC(C)=O + N=[C]Oc1ccccc1 | 396 |
| C-H | [CH2]C(=O)CCC(=N)Oc1ccccc1 + hydrogen atom ([H]) | 399 |
| N-H | CC(=O)CCC(=[N])Oc1ccccc1 + hydrogen atom ([H]) | 414 |
| C-H | CC(=O)CCC(=N)Oc1c[c]ccc1 + hydrogen atom ([H]) | 472 |
| C-H | CC(=O)CCC(=N)Oc1cc[c]cc1 + hydrogen atom ([H]) | 474 |
| C-H | CC(=O)CCC(=N)Oc1[c]cccc1 + hydrogen atom ([H]) | 477 |